## Geometry, calculated (gas phase, Å, at the energy minimum)

38
C15H19NO3
N 0.8672 2.2408 0.3558
C -0.0975 1.9144 -1.9096
C -1.0253 -0.1590 -2.8983
H 0.5666 -1.0680 3.6168
O -1.8105 -1.1746 2.1417
H 2.4202 -0.1890 1.2976
H 1.7809 0.1531 -1.0388
H -2.6240 -3.4294 -0.6744
C 1.2245 3.3572 1.2161
C 1.0526 -1.6860 -1.8758
H -3.1490 -3.1812 1.0165
H 1.8358 3.0024 2.0422
H 2.7383 0.1698 3.0626
O -1.2171 -2.6144 0.5059
H 0.2942 3.7334 -0.9931
C -0.9842 -1.7553 1.4905
H 0.0975 -3.3579 -2.8284
H -0.9280 1.6543 1.2958
H 0.5251 1.3482 3.2020
C 0.0581 1.2376 1.0536
H -0.1034 0.4067 0.3739
H 1.8635 -2.2763 -1.4731
C 0.0602 -2.2949 -2.6369
C -0.9782 -1.5249 -3.1503
H 1.8098 4.0767 0.6492
C 2.0144 0.0016 2.2804
O 0.3454 -1.6424 1.6210
C -2.6021 -2.7596 0.1774
H -1.7496 -1.9863 -3.7518
H -0.5307 2.4841 -2.7221
H -3.0268 -1.7948 -0.0867
C 0.6972 0.7419 2.3230
C 0.7614 -0.7279 2.6111
H 0.3404 3.8643 1.6264
C -0.0439 0.4637 -2.1188
H -1.8312 0.4378 -3.3059
C 0.3455 2.6559 -0.8748
C 1.0025 -0.3222 -1.6209
SMILES: COC(=O)O[C@H]1C[C@H]1CN(C)/C=C\c1ccccc1

38
C15H19NO3
N -1.7691 1.1091 -1.7760
H -0.2076 2.8427 -0.4700
H 3.4516 -3.5169 -0.9401
C -0.1714 -2.5794 0.0037
H 3.3014 -0.7024 2.7167
C 2.2402 -0.7644 2.5062
H -1.0751 0.8159 -3.7140
H 1.7122 -1.2491 3.3228
H -0.1210 1.9903 -2.7962
O 0.2251 2.0157 1.9620
C -1.4343 3.6550 1.1548
H -2.7127 2.9224 -1.4650
H 2.2479 -4.8278 0.7887
H 0.4005 -0.3296 -2.5319
H 2.3416 -1.6151 -2.0418
C 0.4982 -1.8188 -0.9633
H -1.7440 2.4165 -3.3840
C 1.7645 -3.9928 0.3016
H -1.1891 -2.3341 0.2708
C -1.0647 2.2444 1.4372
C -2.2563 2.1368 -0.8625
C 0.5095 0.7134 2.1122
H -3.0449 1.7081 -0.2381
C -0.0950 -0.6560 -1.6266
C 1.8088 -2.1872 -1.2925
O -0.2810 -0.1904 2.0374
H -0.6862 4.4109 1.3373
C -1.1369 1.6127 -2.9749
C -1.1555 0.0308 -1.1589
C 2.4374 -3.2582 -0.6685
H 2.0589 -1.3092 1.5829
C -1.1623 2.6921 0.0179
H -1.8152 1.5696 1.8202
H -0.0804 -4.2146 1.3780
H -1.6011 -0.2394 -0.2088
C 0.4563 -3.6467 0.6306
H -2.4540 3.9480 1.3599
O 1.8039 0.5979 2.3722
SMILES: COC(=O)O[C@H]1C[C@@H]1CN(C)/C=C/c1ccccc1

26
C8H12F2O3S
H 0.5803 -2.9362 -3.0195
C 0.1330 -0.3178 -0.0143
H 0.5555 -0.4897 -3.4427
F 1.8798 1.5425 -1.4006
S 0.3227 -2.9779 -0.6843
C -0.4983 -1.6731 0.2454
C -0.0031 0.1187 -1.4661
F 0.3743 1.9105 -2.9446
C -0.6664 1.9111 4.0011
C 0.0872 -2.2601 -2.3231
C 0.5414 1.5191 -1.6522
O -0.5695 0.6836 0.7578
H -1.5589 -1.6398 -0.0110
H 1.7420 -0.9015 -2.2086
O -0.9474 1.7172 2.6095
H 0.3679 2.2149 4.1363
H 1.1775 -0.3294 0.2933
O 0.5981 0.0730 2.5994
H -0.3957 -1.9283 1.2980
H -0.9786 -2.2540 -2.5600
C -0.2231 0.7553 2.0468
H -1.0714 0.1749 -1.6989
C 0.6741 -0.8618 -2.4246
H -0.8484 0.9940 4.5540
H -1.3416 2.6949 4.3223
H 0.0686 2.2600 -1.0132
SMILES: COC(=O)O[C@H]1CSCC[C@@H]1C(F)F

36
C12H19NO4
C 0.5529 -0.4195 -2.5896
C -0.7748 -0.3863 0.9390
C -2.7142 0.0497 -0.4906
H -0.4008 1.0326 -1.3330
C -0.4754 -0.0432 -1.5246
C 2.3953 -1.2992 0.5925
H 2.5997 0.2314 -2.0979
C -1.9598 -0.3390 -1.7633
H 1.6512 0.6233 0.0022
C 1.5367 -0.4218 -0.3012
H 0.5985 0.3155 -3.3915
H -3.7625 -0.2416 -0.5646
O 0.7613 0.5788 2.9784
C -2.2007 -1.7888 -2.1085
C 1.8848 -0.5362 -1.8053
H 2.1252 -1.1825 1.6415
O 0.2579 2.6790 2.3351
C 1.0705 3.1473 3.4164
H -2.7145 -0.5041 1.4895
H 0.6759 2.7960 4.3658
N -2.1481 -0.6475 0.6663
O -2.1100 -2.2283 -3.2316
H -0.0654 -1.8344 -0.4095
H 3.4503 -1.0452 0.4874
C 0.0479 -0.7511 -0.2792
H 1.0270 4.2284 3.3600
O -0.5891 1.0451 1.2183
H -2.3196 0.2533 -2.6069
H -2.4707 -2.4505 -1.2674
C 0.1969 1.3505 2.2446
H 2.2775 -2.3489 0.3164
H 2.0925 2.7971 3.3010
H -0.4674 -0.9241 1.8313
H 0.2906 -1.3741 -3.0441
H -2.6766 1.1382 -0.3781
H 2.3569 -1.5001 -1.9987
SMILES: COC(=O)O[C@H]1NC[C@H](C=O)[C@@H]2CC[C@H](C)[C@H]21

41
C12H20N2O6S
O -1.1239 0.0877 -4.3512
C 1.3539 1.3951 1.2788
H 0.4124 0.2875 -1.1124
C -1.3995 -0.7697 -3.3733
C -0.6997 -1.3717 -0.4701
H -1.6468 -1.1455 -5.9381
C 2.7237 3.3028 0.6192
H 3.7185 2.8612 0.6345
C 1.6965 2.3053 0.1033
H 0.1873 -3.9934 0.6495
H 0.0253 2.7065 2.3765
N -0.7868 -2.5948 -0.1142
N -0.0656 -0.3880 2.1571
C -1.3324 -0.6900 2.5519
H 2.0948 1.7473 -0.7436
O -1.4008 -1.9676 -3.4586
O -2.3167 -0.1825 2.0371
H -1.7174 -1.1118 4.5955
H 0.7951 2.8324 -0.2211
S 2.2231 3.7119 2.3254
C 0.4397 -0.3991 -0.2648
H 0.0682 -1.1755 -5.4883
O 0.3386 -3.0460 0.6196
H 0.6905 -0.9430 2.5180
H 1.1679 1.8414 3.4120
H 2.2419 0.8032 1.5181
C -0.8088 -0.5437 -5.5976
H 2.7529 4.2144 0.0279
H -0.7182 1.0279 0.8439
C -1.9573 -0.8441 -1.1078
H -2.4500 -0.1624 -0.4178
H -0.6138 0.2679 -6.2881
H -0.5175 -2.2036 3.8835
O -1.6758 -0.0586 -2.2736
C 0.1926 0.4464 1.0013
H 1.6367 -1.8838 0.0713
H -2.2408 -2.3653 3.4759
H -2.6127 -1.6752 -1.3506
C 1.0456 2.3281 2.4479
O 1.7219 -0.9891 -0.2745
C -1.4426 -1.6626 3.6976
SMILES: COC(=O)OC/C(=N/O)[C@H](O)[C@@H](NC(C)=O)[C@H]1CCSC1

32
C10H17NO4
C 0.4810 0.1415 0.5241
H -0.3551 -0.1983 -1.4201
O 1.4367 -2.7371 -0.5235
C 1.7848 -0.0550 1.2943
O -2.1319 1.9126 1.2976
O -1.9372 -0.2498 0.6547
H 2.8370 1.5761 0.3749
H 0.3462 1.2148 0.3559
C 0.5305 -0.5201 -0.8682
C 2.9674 0.4972 0.5063
H -0.8784 -3.5509 -0.7769
C -2.5219 0.9482 0.6945
H 3.8819 0.2737 -1.4347
C -4.3688 2.1114 -0.0761
H -1.5830 -1.9818 -0.9358
H -4.6971 2.3706 0.9265
H -0.7560 0.2290 2.2866
H -5.2186 1.9171 -0.7194
H 1.6100 1.0086 -1.8861
C 3.0733 -0.1764 -0.8565
C 1.7689 -0.0452 -1.6382
H 1.7081 0.4424 2.2638
H 3.8899 0.3548 1.0701
H 3.3074 -1.2311 -0.7228
C 0.4678 -2.0365 -0.7619
H -0.5846 -1.4017 1.5990
H 1.9400 -1.1209 1.4806
O -3.6229 0.8890 -0.0528
H 1.8373 -0.5870 -2.5825
H -3.7600 2.9179 -0.4752
C -0.6834 -0.3435 1.3649
N -0.7694 -2.5697 -0.9633
SMILES: COC(=O)OC[C@H]1CCCC[C@H]1C(N)=O